Computed isomers (gas phase, 298.15 K):

**C11H10N2O (±0.03 eV)**

| isomer | relative enthalpy (eV) |
| --- | --- |
| NC(=O)c1ccc(-c2ccccc2)[nH]1 | 0.000 |
| Oc1ccnc(Cc2ccccc2)n1 | 0.423 |
| C=Cc1ccc2c(C(N)=O)c[nH]c2c1 | 0.462 |
| C=Cc1c[nH]c2cc(C(N)=O)ccc12 | 0.466 |
| CC(=O)c1cc(-c2ccccc2)[nH]n1 | 1.043 |
| Cc1ccc(-c2cc(C=O)[nH]n2)cc1 | 1.219 |
| COc1ccc(-c2ncccn2)cc1 | 1.231 |
| COc1ccc(-c2ccncn2)cc1 | 1.280 |
| O=Cc1cc(Cc2ccccc2)n[nH]1 | 1.401 |
| C=CCc1nccc(-c2ccco2)n1 | 1.984 |
| c1coc(-c2nccc(C3CC3)n2)c1 | 2.197 |
| c1ccc(-c2cc([C@H]3CO3)[nH]n2)cc1 | 2.384 |

**C18H29F2NOS (±0.014 eV)**

| isomer | relative enthalpy (eV) |
| --- | --- |
| OC[C@H]1C[C@H]2C[C@H]2CC[C@@H]1/C=N/[C@@]1(C(F)F)CCCCCSC1 | 0.000 |
| OC[C@H]1C[C@@H]2C[C@H]2CC[C@@H]1/C=N/[C@@]1(C(F)F)CCCCCSC1 | 0.439 |
| OC[C@H]1C[C@H]2C[C@@H]2CC[C@@H]1/C=N/[C@@]1(C(F)F)CCCCCSC1 | 0.517 |
| OC[C@H]1C[C@H]2C[C@@H]2CC[C@H]1/C=N/[C@]1(C(F)F)CCCCCSC1 | 0.624 |

**C18H13N3O2 (±0.014 eV)**

| isomer | relative enthalpy (eV) |
| --- | --- |
| COC(=O)c1cc(C#C/C=C/c2ccc3[nH]ccc3c2)cnn1 | 0.000 |
| COC(=O)c1cc(C#C/C=C\c2ccc3[nH]ccc3c2)cnn1 | 0.018 |

**C6H6S (±0.007 eV)**

| isomer | relative enthalpy (eV) |
| --- | --- |
| C#CC(=C)/C=C/S | 0.000 |
| C#CC(=C)/C=C\S | 0.118 |

**C5H7ClN4O2 (±0.02 eV)**

| isomer | relative enthalpy (eV) |
| --- | --- |
| CC(=O)Nc1[nH]c(NO)nc1Cl | 0.000 |
| C[C@H](Cl)C(=O)ONc1nnc[nH]1 | 0.746 |
| CC(C)n1nc(Cl)c([N+](=O)[O-])n1 | 2.785 |

**C12H21BFNO4 (±0.013 eV)**

| isomer | relative enthalpy (eV) |
| --- | --- |
| CC(=O)[C@]12[C@H](NO)CC[C@@H](F)[C@@H]1CCC[C@H]2B(O)O | 0.000 |
| CC(=O)[C@]12[C@H](B(O)O)CCC[C@H]1[C@@H](F)CC[C@@H]2NO | 0.337 |

**C8H13NO2 (±0.02 eV)**

| isomer | relative enthalpy (eV) |
| --- | --- |
| CCN1CC[C@H](C=O)CC1=O | 0.000 |
| C=CN1CC[C@H](OC)CC1=O | 0.752 |
| C=CCCN(C)/C=C/C(=O)O | 0.802 |
| CC(=O)OC/N=C/CC1CC1 | 1.303 |
| CC(C)c1cc(CCO)no1 | 1.372 |
| O=C1N[C@H](CCO)[C@H]1C1CC1 | 1.389 |
| CC(=O)/C=C/[C@H](C=O)N(C)C | 1.614 |
| C=C[C@H](N)O/C=C/CC(C)=O | 1.634 |
| COc1cc(C(C)(C)C)no1 | 1.749 |
| O=C1C[C@H](C2CC2)CCN1O | 1.918 |
| C#C[C@H](O)CC(=O)CN(C)C | 2.665 |
| CC(C)[C@H]1C[C@H]1/C=C/[N+](=O)[O-] | 3.998 |

**C9H11ClN4O4 (±0.03 eV)**

| isomer | relative enthalpy (eV) |
| --- | --- |
| COC(=O)OC(=O)c1nc(N)nc(N(C)C)c1Cl | 0.000 |
| COC(=O)NC(=O)[C@H](C)COc1cnc(Cl)nn1 | 1.031 |